Conformers (calculated, gas phase, atoms numbered as in the SMILES, hydrogens last, ±0.004 eV)

C#CC[C@@H]1CCN1

conformer	shape	relative energy (eV)
1	C2-C3-C4-C5 -71°	0.000
2	C2-C3-C4-C5 174°	0.008
3	C2-C3-C4-C5 50°	0.049
4	C2-C3-C4-C5 46°	0.053
5	C2-C3-C4-C5 -74°	0.055

O=C(O)n1nnnc1F

conformer	shape	relative energy (eV)
1	O1-C2-O3-H10 180°; O1-C2-N4-N5 180°; hydrogen bond O3-H···N5 2.05 Å	0.000
2	O1-C2-O3-H10 0°; O1-C2-N4-N5 179°	0.046
3	O1-C2-O3-H10 0°; O1-C2-N4-N5 1°	0.085
4	O1-C2-O3-H10 180°; O1-C2-N4-N5 0°	0.292

CSCC(=O)OCc1ccc(C(F)(F)F)cc1

conformer	shape	relative energy (eV)
1	C1-S2-C3-C4 -59°; S2-C3-C4-O5 98°; C3-C4-O6-C7 165°; C4-O6-C7-C8 -71°; O6-C7-C8-C9 -57°	0.000
2	C1-S2-C3-C4 59°; S2-C3-C4-O5 -98°; C3-C4-O6-C7 -164°; C4-O6-C7-C8 71°; O6-C7-C8-C9 59°	0.001
3	C1-S2-C3-C4 -58°; S2-C3-C4-O5 99°; C3-C4-O6-C7 165°; C4-O6-C7-C8 -71°; O6-C7-C8-C9 119°	0.004
4	C1-S2-C3-C4 -71°; S2-C3-C4-O5 87°; C3-C4-O6-C7 176°; C4-O6-C7-C8 88°; O6-C7-C8-C9 -93°	0.037
5	C1-S2-C3-C4 -71°; S2-C3-C4-O5 90°; C3-C4-O6-C7 173°; C4-O6-C7-C8 -170°; O6-C7-C8-C9 46°	0.054

CO[C@@]1(C)CC[C@H]2CN[C@@H](Cl)[C@@H]21

conformer	shape	relative energy (eV)
1	C1-O2-C3-C4 171°	0.000
2	C1-O2-C3-C4 63°	0.042
3	C1-O2-C3-C4 -54°	0.071

O=C(O[C@@H]1CCCSCC1)[C@@H]1CCCC[C@@H]1CCC1CCNCC1

conformer	shape	relative energy (eV)
1	O1-C2-O3-C4 4°; C2-O3-C4-C5 -82°; O1-C2-C11-C12 47°; C15-C16-C17-C18 -45°; C16-C17-C18-C19 -170°; C2 on C11 axial; C17 on C16 equatorial; C18 on C19 equatorial	0.000
2	O1-C2-O3-C4 -3°; C2-O3-C4-C5 -83°; O1-C2-C11-C12 80°; C15-C16-C17-C18 64°; C16-C17-C18-C19 176°; C2 on C11 axial; C17 on C16 equatorial; C18 on C19 equatorial	0.021
3	O1-C2-O3-C4 4°; C2-O3-C4-C5 -86°; O1-C2-C11-C12 3°; C15-C16-C17-C18 67°; C16-C17-C18-C19 166°; C2 on C11 equatorial; C17 on C16 axial; C18 on C19 axial	0.022
4	O1-C2-O3-C4 -5°; C2-O3-C4-C5 67°; O1-C2-C11-C12 94°; C15-C16-C17-C18 69°; C16-C17-C18-C19 -179°; C2 on C11 axial; C17 on C16 equatorial; C18 on C19 equatorial	0.131
5	O1-C2-O3-C4 3°; C2-O3-C4-C5 -86°; O1-C2-C11-C12 18°; C15-C16-C17-C18 146°; C16-C17-C18-C19 -179°	0.194

O=C(O[C@@H]1CCCSCC1)[C@@H]1CCCC[C@H]1CCC1CCNCC1

conformer	shape	relative energy (eV)
1	O1-C2-O3-C4 0°; C2-O3-C4-C5 -163°; O1-C2-C11-C12 64°; C15-C16-C17-C18 -69°; C16-C17-C18-C19 -173°; C2 on C11 equatorial; C17 on C16 equatorial; C18 on C19 equatorial	0.000
2	O1-C2-O3-C4 -5°; C2-O3-C4-C5 -160°; O1-C2-C11-C12 -107°; C15-C16-C17-C18 -168°; C16-C17-C18-C19 170°; C2 on C11 equatorial; C17 on C16 equatorial; C18 on C19 equatorial	0.006
3	O1-C2-O3-C4 4°; C2-O3-C4-C5 -85°; O1-C2-C11-C12 -105°; C15-C16-C17-C18 -171°; C16-C17-C18-C19 174°; C2 on C11 equatorial; C17 on C16 equatorial; C18 on C19 equatorial	0.057
4	O1-C2-O3-C4 -1°; C2-O3-C4-C5 70°; O1-C2-C11-C12 78°; C15-C16-C17-C18 -175°; C16-C17-C18-C19 169°; C2 on C11 equatorial; C17 on C16 equatorial; C18 on C19 equatorial	0.148
5	O1-C2-O3-C4 1°; C2-O3-C4-C5 -79°; O1-C2-C11-C12 -16°; C15-C16-C17-C18 -58°; C16-C17-C18-C19 -172°	0.207